Isomers of C7H9NO4S (computed, isolated molecules, 298.15 K, machine-learned potential, ±0.2 kcal/mol)

isomer	enthalpy above the lowest of these (kcal/mol)
CC(=O)[C@@H]1C(=O)NC(=O)[C@@H]1[S@@](C)=O	3.3
CC(=O)[C@@H]1C(=O)NC(=O)[C@H]1[S@](C)=O	0.0
CC(=O)[C@@H]1C(=O)NC(=O)[C@@H]1[S@](C)=O	3.8
CC(=O)[C@@H]1C(=O)NC(=O)[C@H]1[S@@](C)=O	0.6